# Conformers, calculated (gas phase, atoms numbered as in the SMILES, hydrogens last, ±0.004 eV)

## OC[C@@H](Cc1ccco1)B(O)O

conformer: shape, ΔE (eV)
1: H13-O1-C2-C3 175°; O1-C2-C3-C4 -66°; C2-C3-C4-C5 -57°; C3-C4-C5-C6 117°; C2-C3-B10-O11 153°; hydrogen bond O12-H···O1 1.91 Å, 0.000
2: H13-O1-C2-C3 -179°; O1-C2-C3-C4 176°; C2-C3-C4-C5 53°; C3-C4-C5-C6 -125°; C2-C3-B10-O11 23°; hydrogen bond O11-H···O1 1.92 Å, 0.027
3: H13-O1-C2-C3 170°; O1-C2-C3-C4 163°; C2-C3-C4-C5 61°; C3-C4-C5-C6 -100°; C2-C3-B10-O11 49°; hydrogen bond O11-H···O1 1.98 Å, 0.143

## CS(=O)(=O)[C@@H](CC=O)CCC(=O)O

1: C1-S2-C5-C6 -66°; S2-C5-C6-C7 -149°; C5-C6-C7-O8 8°; S2-C5-C9-C10 161°; C5-C9-C10-C11 82°, 0.000
2: C1-S2-C5-C6 107°; S2-C5-C6-C7 -69°; C5-C6-C7-O8 -12°; S2-C5-C9-C10 79°; C5-C9-C10-C11 68°, 0.009
3: C1-S2-C5-C6 166°; S2-C5-C6-C7 75°; C5-C6-C7-O8 104°; S2-C5-C9-C10 179°; C5-C9-C10-C11 -65°, 0.042
4: C1-S2-C5-C6 169°; S2-C5-C6-C7 -87°; C5-C6-C7-O8 -31°; S2-C5-C9-C10 -60°; C5-C9-C10-C11 94°, 0.045
5: C1-S2-C5-C6 -49°; S2-C5-C6-C7 -50°; C5-C6-C7-O8 127°; S2-C5-C9-C10 83°; C5-C9-C10-C11 68°, 0.059

## COc1ccc(/C=C/[C@@H](C=O)OC(F)(F)F)cc1

1: C1-O2-C3-C4 -180°; C5-C6-C7-C8 4°; C7-C8-C9-C10 -115°; C8-C9-C10-O11 -83°; C8-C9-O12-C13 159°, 0.000
2: C1-O2-C3-C4 179°; C5-C6-C7-C8 164°; C7-C8-C9-C10 -120°; C8-C9-C10-O11 -78°; C8-C9-O12-C13 154°, 0.009
3: C1-O2-C3-C4 180°; C5-C6-C7-C8 4°; C7-C8-C9-C10 111°; C8-C9-C10-O11 -93°; C8-C9-O12-C13 158°, 0.032
4: C1-O2-C3-C4 0°; C5-C6-C7-C8 17°; C7-C8-C9-C10 34°; C8-C9-C10-O11 -87°; C8-C9-O12-C13 156°, 0.056
5: C1-O2-C3-C4 -180°; C5-C6-C7-C8 4°; C7-C8-C9-C10 107°; C8-C9-C10-O11 109°; C8-C9-O12-C13 150°, 0.064

## COc1ccc(/C=C\[C@@H](C=O)OC(F)(F)F)cc1

1: C1-O2-C3-C4 -1°; C5-C6-C7-C8 -39°; C7-C8-C9-C10 107°; C8-C9-C10-O11 -91°; C8-C9-O12-C13 157°, 0.000
2: C1-O2-C3-C4 -1°; C5-C6-C7-C8 143°; C7-C8-C9-C10 107°; C8-C9-C10-O11 -91°; C8-C9-O12-C13 156°, 0.013
3: C1-O2-C3-C4 0°; C5-C6-C7-C8 137°; C7-C8-C9-C10 110°; C8-C9-C10-O11 -65°; C8-C9-O12-C13 95°, 0.034

## CC(C)(C)[C@@H](CCl)c1ccccc1

1: C1-C2-C5-C6 63°; C2-C5-C6-Cl7 -168°; C2-C5-C8-C9 101°, 0.000
2: C1-C2-C5-C6 54°; C2-C5-C6-Cl7 -91°; C2-C5-C8-C9 97°, 0.065
3: C1-C2-C5-C6 41°; C2-C5-C6-Cl7 61°; C2-C5-C8-C9 103°, 0.089

## C[C@@H](CC[N+](=O)[O-])C(N)=O

1: C1-C2-C3-C4 -177°; C2-C3-C4-N5 63°; C3-C4-N5-O6 81°; C1-C2-C8-N9 131°; C2-C8-N9-H19 173°, 0.000
2: C1-C2-C3-C4 -59°; C2-C3-C4-N5 -57°; C3-C4-N5-O6 112°; C1-C2-C8-N9 109°; C2-C8-N9-H19 5°, 0.094
3: C1-C2-C3-C4 -85°; C2-C3-C4-N5 -66°; C3-C4-N5-O6 161°; C1-C2-C8-N9 158°; C2-C8-N9-H19 7°, 0.099
4: C1-C2-C3-C4 -179°; C2-C3-C4-N5 172°; C3-C4-N5-O6 89°; C1-C2-C8-N9 86°; C2-C8-N9-H19 -172°, 0.131